# Heart of single atoms of Al and O, Al12O8, calculated

Start (Å):
O (-0.02, 1.98, -0.09); Al (0.69, 3.60, 0.02); O (2.41, 4.35, -0.05); Al (4.27, 4.36, 0.05); Al (5.56, 3.07, -0.08); O (6.15, 1.44, -0.04); Al (5.49, -0.26, -0.03); Al (4.29, -1.78, -0.08); Al (2.94, -3.11, 0.06); O (1.53, -4.22, 0.02); O (0.40, -5.62, 0.05); O (-1.48, -4.19, 0.01); Al (-2.98, -3.04, 0.04); Al (-4.27, -1.73, -0.08); O (-5.54, -0.38, 0.01); O (-6.05, 1.36, 0.02); Al (-5.58, 3.08, 0.10); Al (-4.21, 4.30, -0.05); Al (-2.52, 4.33, 0.09); Al (-0.81, 3.52, -0.04)

Relaxed: Al12O8
Energy released: 5311 kJ/mol, ±2%

---

# Heart of single atoms of C, C20

Start (Å):
C (-0.05, 1.53, 0.04); C (0.73, 2.73, -0.00); C (1.87, 3.40, -0.09); C (3.36, 3.42, -0.06); C (4.29, 2.44, 0.02); C (4.69, 1.06, -0.08); C (4.22, -0.20, -0.08); C (3.39, -1.43, -0.00); C (2.46, -2.47, -0.02); C (1.32, -3.48, -0.09); C (0.11, -4.43, 0.03); C (-1.21, -3.25, -0.01); C (-2.34, -2.35, 0.05); C (-3.37, -1.40, -0.12); C (-4.42, -0.19, -0.04); C (-4.75, 1.16, 0.04); C (-4.40, 2.48, 0.03); C (-3.32, 3.35, 0.04); C (-1.76, 3.49, 0.07); C (-0.75, 2.86, -0.08)

Relaxed: C20
Energy released: 17.4 eV, ±2%

---

# Heart of single atoms of F and Li, Li10F10

Start (Å):
F (-0.04, 1.76, -0.02); Li (0.78, 3.11, -0.09); F (2.14, 4.02, -0.02); Li (3.83, 3.94, -0.05); F (5.05, 2.74, -0.12); Li (5.37, 1.25, -0.01); F (4.90, -0.32, 0.02); Li (3.87, -1.49, 0.08); F (2.49, -2.70, 0.02); Li (1.49, -3.89, 0.10); F (0.34, -5.01, 0.04); Li (-1.41, -3.80, -0.06); F (-2.66, -2.67, -0.11); Li (-3.81, -1.57, -0.04); F (-4.94, -0.28, 0.02); Li (-5.40, 1.31, -0.04); F (-5.06, 2.79, 0.05); Li (-3.80, 3.85, 0.02); F (-2.06, 3.98, 0.02); Li (-0.66, 3.15, -0.07)

Relaxed: Li10F10
Energy released: 427 kJ/mol, ±2%

Heated to 2200 K, 1.5 ps at each temperature: Li9F9 and LiF

---

# Ladder of single atoms of C, H, N and O, C4H4N4O5

Start (Å):
O 0.07 0.08 0.01
N 0.01 1.15 0.01
H 0.01 2.26 -0.09
C -0.10 3.52 0.05
N 0.08 4.66 0.08
O -0.12 5.89 -0.06
N -0.04 6.97 0.01
H 2.36 -0.04 -0.03
C 2.54 1.14 -0.02
H 2.53 2.36 -0.07
N 2.49 3.51 0.07
O 2.54 4.56 0.01
O 2.48 5.84 -0.01
C 2.43 6.98 -0.02
C 1.16 1.30 -0.02
O 1.22 3.62 -0.00
H 1.22 5.86 0.10

Relaxed: C2H2NO, CHN2O2 and CHNO2
Energy released: 47.5 eV, ±2%

Relaxed positions (Å):
O (-0.11, -1.04, -0.04); N (0.01, 0.42, -0.01); H (-0.27, 2.93, -0.07); C (0.60, 3.59, 0.02); N (0.46, 4.83, 0.03); O (-0.55, 7.77, -0.71); N (-0.08, 8.87, -0.62); H (2.81, -1.56, 0.06); C (2.40, -0.56, 0.06); H (3.05, 0.30, 0.09); N (3.05, 3.61, 0.22); O (2.93, 4.75, 0.22); O (1.54, 7.54, 0.42); C (1.42, 8.76, 0.18); C (1.10, -0.38, 0.01); O (1.74, 2.84, 0.10); H (0.74, 7.01, 0.07)

Heated to 2200 K, 1.5 ps at each temperature: C2H2NO, CHNO2, CHNO and NO

---

# Snake of single atoms of C, H, N and O, C3H3N3O3

Start (Å):
N (-0.01, 0.07, -0.05); H (0.61, 1.05, -0.00); C (1.57, 1.60, 0.00); C (2.50, 0.86, -0.01); O (3.20, -0.19, -0.05); N (4.04, -1.16, 0.14); H (5.04, -1.61, 0.07); O (5.82, -0.72, 0.03); C (6.58, 0.30, -0.02); N (7.23, 1.30, 0.01); O (8.26, 1.54, 0.09); H (9.08, 0.49, 0.09)

Relaxed: C3H3N3O3
Energy released: 414 kcal/mol, ±2%

Relaxed positions (Å):
N (2.15, 0.30, 0.45); H (1.82, 1.26, 0.42); C (4.24, 1.45, 0.05); C (3.40, 0.32, 0.25); O (4.13, -0.89, 0.23); N (3.36, -2.01, 0.38); H (4.10, -2.73, 0.37); O (6.79, -0.85, -0.73); C (6.23, 0.12, -0.47); N (5.59, 1.19, -0.23); O (6.41, 2.34, -0.29); H (5.71, 3.00, -0.13)

Heated to 2200 K, 1.5 ps at each temperature: C2H2N3O, CO (carbon monoxide) and HO

---

# Star of single atoms of Li, Li20

Start (Å):
Li -0.33 3.84 -0.10
Li -0.86 2.27 0.01
Li -1.49 0.98 -0.06
Li -1.97 -0.56 0.01
Li -2.34 -2.00 -0.02
Li -2.77 -3.46 0.04
Li -1.42 -3.08 0.12
Li -0.17 -2.20 -0.02
Li 1.09 -1.37 0.13
Li 2.34 -0.39 0.01
Li 3.56 0.61 0.05
Li 4.73 1.53 -0.00
Li 2.25 1.64 0.06
Li 0.78 1.63 0.01
Li -2.28 1.71 0.02
Li -3.90 1.54 -0.04
Li -3.50 0.45 -0.01
Li 1.42 -2.97 0.05
Li 2.56 -3.78 -0.01
Li 2.39 -1.92 0.09

Relaxed: Li20
Energy released: 1410 kcal/mol, ±2%

Heated to 2200 K, 1.5 ps at each temperature: Li15, Li2 and 3 Li